## Geometry (computed, isolated molecules, Å, at the energy minimum)

### O=C(O)CC(=O)Cc1ccc([N+](=O)[O-])cc1, C10H9NO5

25
C10H9NO5
C 1.342 -0.057 -0.171
H 1.690 -0.228 -1.181
C -0.081 -0.666 1.673
C -0.238 -2.010 -0.441
O 1.496 2.469 3.774
N 1.936 2.309 2.646
H -3.031 -0.314 -1.724
H -0.978 1.442 -3.866
H 0.095 0.570 3.436
O 2.790 3.010 2.123
O -2.546 -2.529 -0.741
C -1.665 -1.713 -0.872
C 1.395 1.194 1.858
C 0.429 0.379 2.428
C -1.981 -0.340 -1.439
H -1.832 0.416 -0.664
O -1.545 1.246 -3.109
H 0.343 -2.171 -1.348
H 2.622 1.651 0.170
H -0.835 -1.315 2.100
C 0.366 -0.895 0.368
O -0.227 -0.563 -3.094
H -0.271 -2.938 0.127
C -1.141 0.061 -2.621
C 1.866 0.994 0.571

Rotational constants (GHz): 0.961, 0.284, 0.248

### O=C(O)CCC(=O)CC(=O)O, C6H8O5

19
C6H8O5
H 2.417 1.361 1.199
H 1.162 -0.733 1.720
H 1.434 3.546 -1.331
O -2.461 -3.236 -0.858
O -3.141 -1.230 -0.202
O 0.885 1.337 -1.490
C -2.198 -2.119 -0.510
H -0.139 -2.491 -0.123
O -1.267 0.389 0.708
C 1.391 1.229 0.856
C -0.425 -0.424 0.373
C -0.752 -1.648 -0.439
H -0.435 -1.413 -1.461
C 1.023 -0.237 0.755
O 1.565 3.196 -0.440
H 0.746 1.752 1.561
H 1.655 -0.752 0.034
C 1.245 1.894 -0.484
H -2.707 -0.421 0.133

Rotational constants (GHz): 2.719, 0.504, 0.497

### O=C(O)CCC(=O)CCO, C6H10O4

20
C6H10O4
C -0.281 0.795 0.051
C -1.143 -1.614 0.244
H -0.096 -3.132 1.347
C 0.032 -0.680 0.079
C 0.606 3.114 -0.211
H -1.602 -3.678 0.608
H 1.368 1.412 -1.209
O 1.169 -1.095 -0.027
O -0.052 -3.583 -0.674
H -0.722 1.066 1.013
H -1.071 0.972 -0.681
C -0.721 -3.058 0.453
H -1.761 -1.534 -0.654
C 0.935 1.650 -0.238
H -1.757 -1.260 1.077
H 1.727 1.463 0.486
O 1.683 3.869 -0.502
O -0.472 3.590 0.039
H 0.769 -3.087 -0.746
H 1.391 4.788 -0.457

Rotational constants (GHz): 4.345, 0.472, 0.437

### O=CCC(=O)COc1ccccc1, C10H10O3

23
C10H10O3
C 0.876 0.059 -2.054
C 0.362 1.358 -1.452
C -1.337 -0.915 -2.744
H 0.588 -0.780 4.226
H -2.082 -1.722 -2.642
H -0.283 -1.394 -0.967
C 0.357 -0.377 3.251
C -0.237 0.663 0.734
O 1.966 0.015 -2.574
H -0.118 1.913 -2.256
H 0.470 -1.996 -2.444
H 1.205 1.934 -1.071
C -0.954 -0.032 2.923
O -0.638 1.162 -0.474
H 2.381 -0.459 2.552
H 1.879 0.452 0.338
C 1.076 0.323 1.048
O -1.567 0.054 -3.424
H -1.747 -0.166 3.645
H -2.262 0.760 1.402
C -0.043 -1.140 -2.003
C 1.360 -0.196 2.312
C -1.253 0.484 1.674

Rotational constants (GHz): 1.551, 0.506, 0.446

### O=NOCC(=O)CF, C3H4FNO3

12
C3H4FNO3
O 1.197 -1.148 -0.106
H 2.248 1.275 0.453
O -1.168 -0.737 -1.370
C -0.723 0.241 -0.456
H 1.556 0.547 1.920
H -0.691 1.187 -0.991
N -1.590 -1.897 -0.622
H -1.420 0.357 0.377
C 0.650 -0.094 0.095
O -1.893 -2.760 -1.343
F 0.508 2.066 1.102
C 1.326 0.963 0.941

Rotational constants (GHz): 5.262, 1.047, 0.926

### O=NOCC(=O)Cc1ccccc1, C9H9NO3

22
C9H9NO3
H -3.483 0.772 -1.586
H 0.334 2.235 -0.307
O 1.820 0.675 -2.660
C -2.610 0.684 -0.955
H -1.292 -1.311 1.449
N 1.605 -0.274 -2.020
O 1.532 -1.902 2.211
O 2.360 -0.244 -0.794
H 1.321 -2.007 -0.558
C -0.346 0.452 0.670
C 2.061 -1.404 -0.026
C -2.499 -0.374 -0.058
C -0.464 1.508 -0.231
H 1.607 1.071 1.282
C 0.879 0.303 1.542
H -1.668 2.448 -1.735
H 2.967 -1.992 0.108
C 1.503 -1.059 1.346
H -3.289 -1.109 0.013
C -1.374 -0.488 0.750
C -1.591 1.626 -1.038
H 0.627 0.391 2.598

Rotational constants (GHz): 1.010, 0.736, 0.500